## Enthalpies of isomers of C5H12N2O, computed (isolated molecules, 298.15 K, ±0.4 kcal/mol)

isomer	enthalpy above the lowest of these (kcal/mol)
CC(C)CN(C)N=O	58.9
CCCNC(=O)CN	2.9
CC(=O)N[C@@H](C)CN	0.0